Computed conformers (gas phase, atoms numbered as in the SMILES, hydrogens last, machine-learned potential, ±0.004 eV):

CCC[C@]1(NC(=O)c2ncon2)C[C@@H]([C@@H](CC)CO)CCCN1

| conformer | shape | ΔE (eV) |
| --- | --- | --- |
| 1 | C1-C2-C3-C4 179°; C2-C3-C4-N5 -67°; C3-C4-N5-C6 -175°; C4-N5-C6-O7 -2°; N5-C6-C8-N9 -1°; hydrogen bond N5-H···N9 2.22 Å | 0.000 |
| 2 | C1-C2-C3-C4 -179°; C2-C3-C4-N5 -60°; C3-C4-N5-C6 152°; C4-N5-C6-O7 -1°; N5-C6-C8-N9 -179°; hydrogen bond O19-H···O7 2.18 Å; hydrogen bond N23-H···O7 2.05 Å | 0.039 |
| 3 | C1-C2-C3-C4 174°; C2-C3-C4-N5 46°; C3-C4-N5-C6 65°; C4-N5-C6-O7 -5°; N5-C6-C8-N9 178° | 0.045 |
| 4 | C1-C2-C3-C4 177°; C2-C3-C4-N5 -70°; C3-C4-N5-C6 172°; C4-N5-C6-O7 3°; N5-C6-C8-N9 3°; hydrogen bond N23-H···O7 2.18 Å | 0.081 |
| 5 | C1-C2-C3-C4 63°; C2-C3-C4-N5 -72°; C3-C4-N5-C6 -63°; C4-N5-C6-O7 -2°; N5-C6-C8-N9 -3° | 0.111 |

CCC[C@]1(O)C[C@]2(F)[C@@H](Br)CCC[C@@H]2[C@@H]1[C@@H](N)SC

| conformer | shape | ΔE (eV) |
| --- | --- | --- |
| 1 | C1-C2-C3-C4 -172°; C2-C3-C4-O5 64°; C3-C4-O5-H27 56°; C14-C15-C16-N17 56°; C15-C16-N17-H40 -177° | 0.000 |
| 2 | C1-C2-C3-C4 -175°; C2-C3-C4-O5 -49°; C3-C4-O5-H27 -149°; C14-C15-C16-N17 161°; C15-C16-N17-H40 -167° | 0.042 |
| 3 | C1-C2-C3-C4 -177°; C2-C3-C4-O5 60°; C3-C4-O5-H27 61°; C14-C15-C16-N17 160°; C15-C16-N17-H40 -167° | 0.088 |
| 4 | C1-C2-C3-C4 86°; C2-C3-C4-O5 59°; C3-C4-O5-H27 -151°; C14-C15-C16-N17 -54°; C15-C16-N17-H40 -160° | 0.139 |
| 5 | C1-C2-C3-C4 -174°; C2-C3-C4-O5 66°; C3-C4-O5-H27 -149°; C14-C15-C16-N17 165°; C15-C16-N17-H40 -56° | 0.145 |

CCC[C@]1(O)C[C@]2(F)[C@@H](CCC[C@H]2Br)[C@@H]1[C@@H](N)SC

| conformer | shape | ΔE (eV) |
| --- | --- | --- |
| 1 | C1-C2-C3-C4 -61°; C2-C3-C4-O5 72°; C3-C4-O5-H27 56°; C9-C15-C16-N17 49°; C15-C16-N17-H40 70° | 0.000 |
| 2 | C1-C2-C3-C4 -178°; C2-C3-C4-O5 66°; C3-C4-O5-H27 -57°; C9-C15-C16-N17 -57°; C15-C16-N17-H40 -172°; C6 on C7 equatorial; F8 on C7 axial; C15 on C9 axial; Br14 on C13 equatorial | 0.068 |
| 3 | C1-C2-C3-C4 177°; C2-C3-C4-O5 55°; C3-C4-O5-H27 55°; C9-C15-C16-N17 -33°; C15-C16-N17-H40 -177°; C6 on C7 equatorial; F8 on C7 axial; C15 on C9 axial; Br14 on C13 equatorial | 0.083 |
| 4 | C1-C2-C3-C4 -65°; C2-C3-C4-O5 -20°; C3-C4-O5-H27 -60°; C9-C15-C16-N17 -43°; C15-C16-N17-H40 -174°; C6 on C7 equatorial; F8 on C7 axial; C15 on C9 axial; Br14 on C13 equatorial | 0.134 |
| 5 | C1-C2-C3-C4 62°; C2-C3-C4-O5 40°; C3-C4-O5-H27 58°; C9-C15-C16-N17 53°; C15-C16-N17-H40 -67° | 0.143 |

CCC[C@]1(O)C[C@@]2(F)[C@H](Br)CCC[C@@H]2[C@H]1[C@H](N)SC

| conformer | shape | ΔE (eV) |
| --- | --- | --- |
| 1 | C1-C2-C3-C4 -180°; C2-C3-C4-O5 56°; C3-C4-O5-H27 104°; C14-C15-C16-N17 47°; C15-C16-N17-H40 -66°; C6 on C7 equatorial; F8 on C7 axial; Br10 on C9 equatorial; C15 on C14 equatorial; hydrogen bond O5-H···N17 1.93 Å | 0.000 |
| 2 | C1-C2-C3-C4 -172°; C2-C3-C4-O5 -176°; C3-C4-O5-H27 95°; C14-C15-C16-N17 50°; C15-C16-N17-H40 -65°; C6 on C7 equatorial; F8 on C7 axial; Br10 on C9 equatorial; C15 on C14 equatorial; hydrogen bond O5-H···N17 1.94 Å | 0.007 |
| 3 | C1-C2-C3-C4 -177°; C2-C3-C4-O5 177°; C3-C4-O5-H27 133°; C14-C15-C16-N17 44°; C15-C16-N17-H40 -74°; C6 on C7 equatorial; F8 on C7 axial; Br10 on C9 equatorial; C15 on C14 equatorial; hydrogen bond O5-H···N17 1.93 Å | 0.015 |
| 4 | C1-C2-C3-C4 75°; C2-C3-C4-O5 -68°; C3-C4-O5-H27 157°; C14-C15-C16-N17 48°; C15-C16-N17-H40 -77°; C6 on C7 equatorial; F8 on C7 axial; Br10 on C9 equatorial; C15 on C14 equatorial; hydrogen bond O5-H···N17 2.02 Å | 0.035 |
| 5 | C1-C2-C3-C4 64°; C2-C3-C4-O5 42°; C3-C4-O5-H27 114°; C14-C15-C16-N17 45°; C15-C16-N17-H40 -67°; C6 on C7 equatorial; F8 on C7 axial; Br10 on C9 equatorial; C15 on C14 equatorial; hydrogen bond O5-H···N17 1.91 Å | 0.064 |